**Reaction energies, computed (isolated molecules, 298.15 K, from a machine-learned potential, ±3 kJ/mol)**

reaction: type; reaction enthalpy (kJ/mol)
CS(=O)C=CC=O + methylamine (CN) -> CN=CC=CS(C)=O + water (O): imine formation with methylamine; -28.5
CS(=O)C=CC=O + hydrogen bromide (Br) -> CS(=O)CC(Br)C=O: addition of hydrogen bromide to the C=C bond; -63.3
CS(=O)C=CC=O + 1,3-butadiene (C=CC=C) -> CS(=O)C1CC=CCC1C=O: Diels-Alder reaction with 1,3-butadiene; -163.0
CS(=O)C=CC=O + hydrogen ([H][H]) -> CS(=O)C=CCO: hydrogenation of the C=O bond; -70.4
CS(=O)C=CC=O + methane (C) -> C=CS(C)=O + acetaldehyde (CC=O): exchange of groups with methane; 18.8
CS(=O)C=CC=O + hydrogen bromide (Br) -> CS(=O)C(Br)CC=O: addition of hydrogen bromide to the C=C bond; -64.4
CS(=O)C=CC=O + hydrogen chloride (Cl) -> CS(=O)CC(Cl)C=O: addition of hydrogen chloride to the C=C bond; -52.5
CS(=O)C=CC=O + methane (C) -> formaldehyde (C=O) + CC=CS(C)=O: exchange of groups with methane; 40.7
N#CC1CCCC1CO + chlorine (ClCl) -> N#CC1CCCC1(Cl)CO + hydrogen chloride (Cl): chlorination of a saturated carbon; -132.6
N#CC1CCCC1CO -> N#CC1CCCC1C=O + hydrogen ([H][H]): loss of hydrogen from the alcohol; 76.4
N#CC1CCCC1CO + methane (C) -> CC1CCCC1C#N + methanol (CO): exchange of groups with methane; 25.3
N#CC1CCCC1CO -> C=C1CCCC1C#N + water (O): loss of water; 34.8
N#CC1CCCC1CO + water (O) -> NC(=O)C1CCCC1CO: addition of water to the C≡N bond; -80.7
N#CC1CCCC1CO + chlorine (ClCl) -> N#CC1(Cl)CCCC1CO + hydrogen chloride (Cl): chlorination of a saturated carbon; -108.6
N#CC1CCCC1CO + methane (C) -> hydrogen cyanide (C#N) + CC1CCCC1CO: exchange of groups with methane; 48.1
CCOC(=O)NCS + chlorine (ClCl) -> CC(Cl)OC(=O)NCS + hydrogen chloride (Cl): chlorination of a saturated carbon; -129.7
CCOC(=O)NCS + methane (C) -> ethane (CC) + COC(=O)NCS: exchange of groups with methane; 23.7
CCOC(=O)NCS + chlorine (ClCl) -> O=C(NCS)OCCCl + hydrogen chloride (Cl): chlorination of a saturated carbon; -112.8
CCOC(=O)NCS + water (O) -> ethanol (CCO) + O=C(O)NCS: hydrolysis of the C(=O)-O bond; 18.5
CCOC(=O)NCS + water (O) -> CCOC(=O)O + NCS: hydrolysis of the C(=O)-N bond; 32.3
CSCC(O)CC=O + chlorine (ClCl) -> CSC(Cl)C(O)CC=O + hydrogen chloride (Cl): chlorination of a saturated carbon; -117.8
CSCC(O)CC=O + hydrogen peroxide (OO) -> CS(=O)CC(O)CC=O + water (O): oxidation of the sulfur atom with hydrogen peroxide; -225.5
CSCC(O)CC=O + methane (C) -> propanal (CCC=O) + CSCCO: exchange of groups with methane; 27.9
CSCC(O)CC=O -> CSC=CCC=O + water (O): loss of water; 49.1
CSCC(O)CC=O + chlorine (ClCl) -> O=CCC(O)CSCCl + hydrogen chloride (Cl): chlorination of a saturated carbon; -112.3
CSCC(O)CC=O + methanol (CO) -> COC(O)CC(O)CSC: addition of methanol to the carbonyl group; -51.6
CSCC(O)CC=O + methylamine (CN) -> CN=CCC(O)CSC + water (O): imine formation with methylamine; -21.2
CSCC(O)CC=O -> CSCC=CC=O + water (O): loss of water; 37.5
O=[N+]([O-])CC(F)CCF + methane (C) -> CC(F)C[N+](=O)[O-] + CCF: exchange of groups with methane; 6.4
O=[N+]([O-])CC(F)CCF + 3 hydrogen ([H][H]) -> NCC(F)CCF + 2 water (O): reduction of the nitro group with hydrogen; -443.7
O=[N+]([O-])CC(F)CCF + chlorine (ClCl) -> O=[N+]([O-])CC(F)C(Cl)CF + hydrogen chloride (Cl): chlorination of a saturated carbon; -112.1
O=[N+]([O-])CC(F)CCF + methane (C) -> CC(F)CCF + nitromethane (C[N+](=O)[O-]): exchange of groups with methane; 4.3
O=[N+]([O-])CC(F)CCF + chlorine (ClCl) -> O=[N+]([O-])C(Cl)C(F)CCF + hydrogen chloride (Cl): chlorination of a saturated carbon; -98.7